Geometry of O=S(=O)(c1ccccc1)c1ncncn1, C9H7N3O2S, calculated (gas phase, Å, at the energy minimum):

22
O=S(=O)(c1ccccc1)c1ncncn1 C9H7N3O2S
O -1.7550 -2.0859 -0.0532
S -1.0066 -1.1834 0.7640
O -0.9262 -1.3485 2.1813
C 0.6174 -1.0382 0.1142
C 1.6479 -0.6336 0.9554
C 2.9324 -0.5292 0.4376
C 3.1694 -0.8283 -0.9008
C 2.1290 -1.2387 -1.7290
C 0.8401 -1.3469 -1.2232
C -1.7289 0.4500 0.4926
N -2.9785 0.5618 0.9239
C -3.5038 1.7665 0.7205
N -2.8849 2.7991 0.1449
C -1.6389 2.5469 -0.2392
N -0.9965 1.3835 -0.0928
H 1.4396 -0.4221 1.9939
H 3.7466 -0.2213 1.0770
H 4.1710 -0.7478 -1.2988
H 2.3221 -1.4785 -2.7644
H 0.0177 -1.6765 -1.8409
H -4.5220 1.9209 1.0503
H -1.0918 3.3503 -0.7134

Rotational constants (GHz): 1.054, 0.407, 0.350